Conformers of COC(=O)[C@@H]1CO[C@@H]2C[C@@H](N)C[C@H](P(C)C)[C@]21C#N (computed, isolated molecules, atoms numbered as in the SMILES, hydrogens last, ±0.1 kcal/mol)

| conformer | shape | ΔE (kcal/mol) |
| --- | --- | --- |
| 1 | C1-O2-C3-O4 -4°; O2-C3-C5-C6 92°; C9-C10-N11-H30 -59°; C12-C13-P14-C15 59°; O7 on C8 equatorial; N11 on C10 axial; P14 on C13 equatorial; C18 on C17 axial; C5 on C17 equatorial | 0.00 |
| 2 | C1-O2-C3-O4 -6°; O2-C3-C5-C6 55°; C9-C10-N11-H30 -58°; C12-C13-P14-C15 136°; O7 on C8 equatorial; N11 on C10 axial; P14 on C13 equatorial; C18 on C17 axial; C5 on C17 equatorial | 0.92 |
| 3 | C1-O2-C3-O4 -1°; O2-C3-C5-C6 -55°; C9-C10-N11-H30 -60°; C12-C13-P14-C15 156°; O7 on C8 equatorial; N11 on C10 axial; P14 on C13 equatorial; C18 on C17 axial; C5 on C17 equatorial | 2.15 |
| 4 | C1-O2-C3-O4 0°; O2-C3-C5-C6 113°; C9-C10-N11-H30 57°; C12-C13-P14-C15 155°; O7 on C8 equatorial; N11 on C10 axial; P14 on C13 equatorial; C18 on C17 axial; C5 on C17 equatorial | 3.67 |